Enthalpies of homolysis (computed, gas phase, 298.15 K, some bonds left out, from a machine-learned potential, ±2 kJ/mol):

**O=CC1COC(CO)C1**

| bond | radicals formed | enthalpy of homolysis (kJ/mol) |
| --- | --- | --- |
| C-C | formyl radical ([CH]=O) + OCC1C[CH]CO1 | 342.5 |
| C-C | O=CC1C[CH]OC1 + [CH2]O | 358.3 |
| C-O | [CH2]C1CC(C=O)CO1 + hydroxyl radical ([OH]) | 408.0 |
| C-H | O=[C]C1COC(CO)C1 + hydrogen atom ([H]) | 378.7 |
| C-H | O=C[C]1COC(CO)C1 + hydrogen atom ([H]) | 369.2 |
| C-H | O=CC1[CH]OC(CO)C1 + hydrogen atom ([H]) | 391.1 |
| C-H | O=CC1CO[C](CO)C1 + hydrogen atom ([H]) | 395.0 |
| C-H | O=CC1COC([CH]O)C1 + hydrogen atom ([H]) | 399.5 |
| O-H | [O]CC1CC(C=O)CO1 + hydrogen atom ([H]) | 448.6 |
| C-H | O=CC1[CH]C(CO)OC1 + hydrogen atom ([H]) | 417.2 |

**O=CC1COC(Cc2ccccc2)C1**

| bond | radicals formed | enthalpy of homolysis (kJ/mol) |
| --- | --- | --- |
| C-C | formyl radical ([CH]=O) + [CH]1COC(Cc2ccccc2)C1 | 342.0 |
| C-C | O=CC1C[CH]OC1 + benzyl radical ([CH2]c1ccccc1) | 315.5 |
| C-C | [CH2]C1CC(C=O)CO1 + phenyl radical ([c]1ccccc1) | 439.0 |
| C-H | O=[C]C1COC(Cc2ccccc2)C1 + hydrogen atom ([H]) | 375.7 |
| C-H | O=C[C]1COC(Cc2ccccc2)C1 + hydrogen atom ([H]) | 367.8 |
| C-H | O=CC1[CH]OC(Cc2ccccc2)C1 + hydrogen atom ([H]) | 389.4 |
| C-H | O=CC1CO[C](Cc2ccccc2)C1 + hydrogen atom ([H]) | 389.1 |
| C-H | O=CC1COC([CH]c2ccccc2)C1 + hydrogen atom ([H]) | 384.0 |
| C-H | O=CC1COC(Cc2[c]cccc2)C1 + hydrogen atom ([H]) | 470.7 |
| C-H | O=CC1COC(Cc2c[c]ccc2)C1 + hydrogen atom ([H]) | 470.7 |
| C-H | O=CC1COC(Cc2cc[c]cc2)C1 + hydrogen atom ([H]) | 472.2 |
| C-H | O=CC1[CH]C(Cc2ccccc2)OC1 + hydrogen atom ([H]) | 411.4 |

**O=CC1COC(O)C1**

| bond | radicals formed | enthalpy of homolysis (kJ/mol) |
| --- | --- | --- |
| C-C | formyl radical ([CH]=O) + OC1C[CH]CO1 | 340.9 |
| C-O | O=CC1C[CH]OC1 + hydroxyl radical ([OH]) | 416.1 |
| C-H | O=[C]C1COC(O)C1 + hydrogen atom ([H]) | 375.9 |
| C-H | O=C[C]1COC(O)C1 + hydrogen atom ([H]) | 368.2 |
| C-H | O=CC1[CH]OC(O)C1 + hydrogen atom ([H]) | 396.4 |
| C-H | O=CC1CO[C](O)C1 + hydrogen atom ([H]) | 405.0 |
| O-H | [O]C1CC(C=O)CO1 + hydrogen atom ([H]) | 444.7 |
| C-H | O=CC1[CH]C(O)OC1 + hydrogen atom ([H]) | 420.4 |

**O=CC1COC(S)C1**

| bond | radicals formed | enthalpy of homolysis (kJ/mol) |
| --- | --- | --- |
| C-C | formyl radical ([CH]=O) + SC1C[CH]CO1 | 339.8 |
| C-S | O=CC1C[CH]OC1 + sulfanyl radical ([SH]) | 301.5 |
| C-H | O=[C]C1COC(S)C1 + hydrogen atom ([H]) | 375.9 |
| C-H | O=C[C]1COC(S)C1 + hydrogen atom ([H]) | 369.4 |
| C-H | O=CC1[CH]OC(S)C1 + hydrogen atom ([H]) | 397.6 |
| C-H | O=CC1CO[C](S)C1 + hydrogen atom ([H]) | 392.4 |
| S-H | O=CC1COC([S])C1 + hydrogen atom ([H]) | 368.1 |
| C-H | O=CC1[CH]C(S)OC1 + hydrogen atom ([H]) | 418.9 |

**O=CC1COC(c2ccccc2)C1**

| bond | radicals formed | enthalpy of homolysis (kJ/mol) |
| --- | --- | --- |
| C-C | formyl radical ([CH]=O) + [CH]1COC(c2ccccc2)C1 | 339.4 |
| C-C | O=CC1C[CH]OC1 + phenyl radical ([c]1ccccc1) | 412.3 |
| C-H | O=[C]C1COC(c2ccccc2)C1 + hydrogen atom ([H]) | 375.0 |
| C-H | O=C[C]1COC(c2ccccc2)C1 + hydrogen atom ([H]) | 366.5 |
| C-H | O=CC1[CH]OC(c2ccccc2)C1 + hydrogen atom ([H]) | 386.9 |
| C-H | O=CC1CO[C](c2ccccc2)C1 + hydrogen atom ([H]) | 342.8 |
| C-H | O=CC1COC(c2[c]cccc2)C1 + hydrogen atom ([H]) | 469.9 |
| C-H | O=CC1COC(c2c[c]ccc2)C1 + hydrogen atom ([H]) | 470.8 |
| C-H | O=CC1COC(c2cc[c]cc2)C1 + hydrogen atom ([H]) | 472.7 |
| C-H | O=CC1[CH]C(c2ccccc2)OC1 + hydrogen atom ([H]) | 412.2 |

**O=NOC1CC(C(F)(F)F)CO1**

| bond | radicals formed | enthalpy of homolysis (kJ/mol) |
| --- | --- | --- |
| N-O | [N]=O + [O]C1CC(C(F)(F)F)CO1 | 172.3 |
| C-O | [O]N=O + FC(F)(F)C1C[CH]OC1 | 261.4 |
| C-C | O=NOC1C[CH]CO1 + F[C](F)F | 411.1 |
| C-F | O=NOC1CC([C](F)F)CO1 + fluorine atom ([F]) | 534.4 |
| C-H | O=NOC1[CH]C(C(F)(F)F)CO1 + hydrogen atom ([H]) | 420.8 |
| C-H | O=NOC1C[C](C(F)(F)F)CO1 + hydrogen atom ([H]) | 418.9 |
| C-H | O=NOC1CC(C(F)(F)F)[CH]O1 + hydrogen atom ([H]) | 403.6 |

**O=NOC1CC(O)CO1**

| bond | radicals formed | enthalpy of homolysis (kJ/mol) |
| --- | --- | --- |
| N-O | [N]=O + [O]C1CC(O)CO1 | 170.1 |
| C-O | [O]N=O + OC1C[CH]OC1 | 261.2 |
| C-O | O=NOC1C[CH]CO1 + hydroxyl radical ([OH]) | 397.3 |
| C-H | O=NOC1[CH]C(O)CO1 + hydrogen atom ([H]) | 423.5 |
| C-H | O=NOC1C[C](O)CO1 + hydrogen atom ([H]) | 408.5 |
| O-H | [O]C1COC(ON=O)C1 + hydrogen atom ([H]) | 449.9 |
| C-H | O=NOC1CC(O)[CH]O1 + hydrogen atom ([H]) | 398.8 |

**O=P(O)(O)C1CC(C(F)(F)F)CO1**

| bond | radicals formed | enthalpy of homolysis (kJ/mol) |
| --- | --- | --- |
| O-P | O=[P](O)C1CC(C(F)(F)F)CO1 + hydroxyl radical ([OH]) | 504.1 |
| C-P | O=[P](O)O + FC(F)(F)C1C[CH]OC1 | 352.9 |
| C-C | O=P(O)(O)C1C[CH]CO1 + F[C](F)F | 414.0 |
| C-F | O=P(O)(O)C1CC([C](F)F)CO1 + fluorine atom ([F]) | 533.0 |
| O-H | [O]P(=O)(O)C1CC(C(F)(F)F)CO1 + hydrogen atom ([H]) | 488.7 |
| C-H | O=P(O)(O)[C]1CC(C(F)(F)F)CO1 + hydrogen atom ([H]) | 381.9 |
| C-H | O=P(O)(O)C1[CH]C(C(F)(F)F)CO1 + hydrogen atom ([H]) | 417.5 |
| C-H | O=P(O)(O)C1C[C](C(F)(F)F)CO1 + hydrogen atom ([H]) | 420.8 |
| C-H | O=P(O)(O)C1CC(C(F)(F)F)[CH]O1 + hydrogen atom ([H]) | 398.0 |